Relaxed molecules: calculated positions (Å); atoms in no particular order

Positions:
C1 0.998 0.976 2.302
C2 -0.877 2.025 -3.246
H3 1.945 -0.129 0.019
H4 0.957 -2.725 3.405
C5 -0.201 -0.163 -2.498
H6 -0.373 3.646 -1.931
H7 -0.246 -1.419 3.408
H8 -1.763 -0.483 -0.055
H9 0.618 1.800 2.899
H10 -1.867 -1.412 1.457
O11 -0.132 0.389 1.681
C12 -0.327 2.578 -2.094
C13 0.353 0.380 -1.338
C14 -0.811 0.652 -3.446
C15 0.283 1.760 -1.149
H16 1.513 0.264 2.946
H17 -1.235 0.213 -4.338
H18 -0.158 -1.233 -2.653
H19 -1.350 2.661 -3.980
C20 -1.278 -1.237 0.560
H21 -0.582 -2.946 2.556
O22 0.843 -1.727 1.661
H23 0.700 2.202 -0.255
C24 0.192 -2.225 2.818
H25 1.183 -1.501 -0.754
H26 1.710 1.367 1.573
F27 -1.203 -2.417 -0.158
C28 0.986 -0.523 -0.316
C29 0.125 -0.773 0.925

Bonds of each atom but hydrogen, with their lengths:
C1: H9 1.086, O11 1.417, H16 1.089, H26 1.091
C2: C12 1.391, C14 1.389, H19 1.080
C5: C13 1.395, C14 1.391, H18 1.082
O11: C1 1.417, C29 1.410
C12: C2 1.391, H6 1.081, C15 1.391
C13: C5 1.395, C15 1.395, C28 1.504
C14: C2 1.389, C5 1.391, H17 1.081
C15: C12 1.391, C13 1.395, H23 1.081
C20: H8 1.087, H10 1.087, F27 1.383, C29 1.522
O22: C24 1.418, C29 1.403
C24: H4 1.086, H7 1.091, H21 1.090, O22 1.418
F27: C20 1.383
C28: H3 1.090, C13 1.504, H25 1.090, C29 1.531
C29: O11 1.410, C20 1.522, O22 1.403, C28 1.531

Aromatic bonds: C2:C12, C2:C14, C5:C13, C5:C14, C12:C15, C13:C15

SMILES: COC(CF)(Cc1ccccc1)OC

Atoms in the order of the SMILES: C24, O22, C29, C20, F27, C28, C13, C15, C12, C2, C14, C5, O11, C1


Positions:
O1 -0.481 0.513 -0.020
O2 -1.464 -1.162 1.472
O3 -0.108 0.567 2.388
C4 1.214 0.079 -1.577
H5 -2.310 -1.294 1.026
H6 1.533 0.498 0.465
C7 0.848 -0.049 -0.177
H8 1.823 0.270 -3.750
O9 -2.309 1.120 1.369
C10 1.538 0.177 -2.731
S11 -1.111 0.377 1.412
H12 0.828 -1.096 0.124

Bonds of each atom but hydrogen, with their lengths:
O1: C7 1.451, S11 1.570
O2: H5 0.965, S11 1.580
O3: S11 1.412
C4: C7 1.453, C10 1.203
C7: O1 1.451, C4 1.453, H6 1.087, H12 1.090
O9: S11 1.410
C10: C4 1.203, H8 1.062
S11: O1 1.570, O2 1.580, O3 1.412, O9 1.410

Double bonds: O3=S11, O9=S11
Triple bond: C4#C10

SMILES: C#CCOS(=O)(=O)O

Atoms in the order of the SMILES: C10, C4, C7, O1, S11, O3, O9, O2


Positions:
H1 -0.421 1.826 1.326
N2 -3.866 0.176 -1.160
C3 1.591 -0.225 2.295
H4 0.538 -0.583 -2.074
H5 -4.457 0.905 -0.795
H6 -2.811 1.578 0.834
C7 -0.193 -0.104 -1.433
C8 2.008 -1.756 0.391
C9 1.708 0.748 -0.009
C10 -0.725 1.235 0.470
O11 1.051 -1.124 2.893
F12 2.643 -1.861 -0.844
H13 0.950 -1.967 0.243
C14 0.243 0.635 -0.333
H15 2.297 0.704 -0.925
H16 3.293 -0.196 1.076
C17 -2.079 1.104 0.193
C18 2.218 -0.361 0.932
H19 -4.087 -0.025 -2.121
C20 -2.506 0.361 -0.909
H21 1.912 1.714 0.457
H22 2.434 -2.505 1.053
C23 -1.543 -0.243 -1.720
H24 1.658 0.785 2.741
H25 -1.856 -0.823 -2.578

Bonds of each atom but hydrogen, with their lengths:
N2: H5 1.007, H19 1.006, C20 1.395
C3: O11 1.207, C18 1.506, H24 1.106
C7: H4 1.084, C14 1.395, C23 1.387
C8: F12 1.393, H13 1.089, C18 1.511, H22 1.087
C9: C14 1.505, H15 1.090, C18 1.541, H21 1.092
C10: H1 1.084, C14 1.393, C17 1.388
O11: C3 1.207
F12: C8 1.393
C14: C7 1.395, C9 1.505, C10 1.393
C17: H6 1.082, C10 1.388, C20 1.396
C18: C3 1.506, C8 1.511, C9 1.541, H16 1.097
C20: N2 1.395, C17 1.396, C23 1.396
C23: C7 1.387, C20 1.396, H25 1.082

Double bond: C3=O11
Aromatic bonds: C7:C14, C7:C23, C10:C14, C10:C17, C17:C20, C20:C23

SMILES: Nc1ccc(C[C@@H](C=O)CF)cc1

Atoms in the order of the SMILES: N2, C20, C17, C10, C14, C9, C18, C3, O11, C8, F12, C7, C23


Positions:
O1 4.501 0.050 -1.200
H2 5.116 -0.519 0.700
C3 -4.010 -0.409 1.514
C4 2.486 0.122 0.153
O5 -5.983 0.541 0.674
C6 0.367 -0.192 -0.987
C7 -1.112 -0.294 -1.020
O8 -1.712 -0.366 -2.078
H9 3.021 0.295 1.072
C10 -3.197 -0.347 0.257
N11 -5.037 0.722 1.412
H12 0.600 0.136 1.130
H13 -3.195 0.667 2.843
C14 1.062 -0.313 -2.202
C15 5.265 0.278 -0.029
H16 2.982 -0.329 -3.167
O17 -3.308 -0.280 2.689
C18 2.435 -0.229 -2.240
H19 6.301 0.288 -0.348
H20 5.013 1.238 0.423
H21 -1.340 -0.348 1.212
C22 1.098 0.026 0.177
H23 0.492 -0.475 -3.104
H24 -3.734 -0.346 -0.684
O25 -4.796 1.736 2.047
C26 -1.865 -0.322 0.269
C27 3.158 -0.012 -1.059
H28 -4.612 -1.315 1.549

Bonds of each atom but hydrogen, with their lengths:
O1: C15 1.417, C27 1.352
C3: C10 1.498, N11 1.531, O17 1.375, H28 1.088
C4: H9 1.077, C22 1.392, C27 1.392
O5: N11 1.213
C6: C7 1.483, C14 1.405, C22 1.392
C7: C6 1.483, O8 1.218, C26 1.493
O8: C7 1.218
C10: C3 1.498, H24 1.083, C26 1.332
N11: C3 1.531, O5 1.213, O25 1.220
C14: C6 1.405, C18 1.376, H23 1.079
C15: O1 1.417, H2 1.090, H19 1.084, H20 1.091
O17: C3 1.375, H13 0.966
C18: C14 1.376, H16 1.081, C27 1.402
C22: C4 1.392, C6 1.392, H12 1.081
O25: N11 1.220
C26: C7 1.493, C10 1.332, H21 1.080
C27: O1 1.352, C4 1.392, C18 1.402

Double bonds: C7=O8, C10=C26, N11=O25
Aromatic bonds: C4:C22, C4:C27, C6:C14, C6:C22, C14:C18, C18:C27

SMILES: COc1ccc(C(=O)/C=C/[C@@H](O)[N+](=O)[O-])cc1

Atoms in the order of the SMILES: C15, O1, C27, C18, C14, C6, C7, O8, C26, C10, C3, O17, N11, O25, O5, C22, C4


Positions:
H1 2.574 2.541 2.277
C2 -3.537 -0.828 0.302
H3 0.348 1.037 -1.640
C4 -0.991 -0.214 -0.543
C5 2.484 1.602 1.750
H6 -4.552 -1.064 0.593
C7 -1.988 0.099 -2.853
H8 0.710 -0.666 -1.746
H9 2.160 -1.737 -0.156
H10 -0.397 -0.523 1.492
F11 -1.065 -0.674 -3.448
C12 3.179 -0.675 1.409
C13 1.428 0.268 0.028
H14 -2.696 -1.085 2.259
C15 0.398 0.119 -1.056
H16 0.925 2.309 0.455
C17 -1.221 -0.527 0.794
H18 4.018 0.627 2.894
C19 2.249 -0.801 0.381
C20 3.296 0.526 2.097
C21 -2.118 -0.237 -1.379
C22 -2.503 -0.840 1.225
C23 1.557 1.471 0.723
F24 -1.593 1.373 -3.025
F25 -3.121 -0.056 -3.516
H26 3.811 -1.513 1.668
N27 -3.351 -0.529 -0.985

Bonds of each atom but hydrogen, with their lengths:
C2: H6 1.082, C22 1.386, N27 1.334
C4: C15 1.518, C17 1.392, C21 1.403
C5: H1 1.081, C20 1.392, C23 1.390
C7: F11 1.343, C21 1.517, F24 1.345, F25 1.322
F11: C7 1.343
C12: C19 1.392, C20 1.389, H26 1.081
C13: C15 1.503, C19 1.393, C23 1.395
C15: H3 1.089, C4 1.518, H8 1.091, C13 1.503
C17: C4 1.392, H10 1.080, C22 1.388
C19: H9 1.083, C12 1.392, C13 1.393
C20: C5 1.392, C12 1.389, H18 1.080
C21: C4 1.403, C7 1.517, N27 1.327
C22: C2 1.386, H14 1.080, C17 1.388
C23: C5 1.390, C13 1.395, H16 1.083
F24: C7 1.345
F25: C7 1.322
N27: C2 1.334, C21 1.327

Aromatic bonds: C2:C22, C2:N27, C4:C17, C4:C21, C5:C20, C5:C23, C12:C19, C12:C20, C13:C19, C13:C23, C17:C22, C21:N27

SMILES: FC(F)(F)c1ncccc1Cc1ccccc1

Atoms in the order of the SMILES: F24, C7, F11, F25, C21, N27, C2, C22, C17, C4, C15, C13, C19, C12, C20, C5, C23


Positions:
H1 -1.120 1.052 -0.653
O2 0.366 1.022 1.247
H3 -1.811 0.316 4.157
C4 -4.198 -0.189 -0.985
H5 3.975 -2.405 -2.771
C6 -1.906 0.630 2.076
H7 3.144 -2.618 -0.466
C8 3.172 -0.431 -3.050
C9 -2.108 0.663 -0.466
S10 -4.177 -0.249 0.725
C11 1.988 0.487 -1.154
C12 2.949 -1.712 -1.024
C13 2.459 0.605 -2.455
C14 0.911 -0.144 1.682
C15 -2.333 0.108 3.235
H16 1.448 1.304 -0.703
C17 -0.692 1.519 2.067
H18 2.271 1.515 -3.009
H19 0.629 -0.447 2.684
C20 2.220 -0.682 -0.415
H21 2.106 -1.784 1.447
H22 3.534 -0.334 -4.064
H23 -0.331 1.654 3.089
H24 -3.208 -0.525 3.290
H25 -0.934 2.492 1.645
C26 -3.035 0.319 -1.487
H27 -5.066 -0.525 -1.525
C28 -2.582 0.408 0.798
C29 3.418 -1.593 -2.325
C30 1.749 -0.891 0.952
H31 -2.841 0.437 -2.541

Bonds of each atom but hydrogen, with their lengths:
O2: C14 1.359, C17 1.428
C4: S10 1.711, C26 1.365, H27 1.076
C6: C15 1.341, C17 1.505, C28 1.463
C8: C13 1.391, H22 1.081, C29 1.392
C9: H1 1.078, C26 1.421, C28 1.374
S10: C4 1.711, C28 1.727
C11: C13 1.389, H16 1.078, C20 1.402
C12: H7 1.082, C20 1.401, C29 1.388
C13: C8 1.391, C11 1.389, H18 1.082
C14: O2 1.359, H19 1.084, C30 1.339
C15: H3 1.080, C6 1.341, H24 1.081
C17: O2 1.428, C6 1.505, H23 1.092, H25 1.088
C20: C11 1.402, C12 1.401, C30 1.461
C26: C4 1.365, C9 1.421, H31 1.078
C28: C6 1.463, C9 1.374, S10 1.727
C29: H5 1.081, C8 1.392, C12 1.388
C30: C14 1.339, C20 1.461, H21 1.082

Double bonds: C6=C15, C14=C30
Aromatic bonds: C4:S10, C4:C26, C8:C13, C8:C29, C9:C26, C9:C28, S10:C28, C11:C13, C11:C20, C12:C20, C12:C29

SMILES: C=C(CO/C=C\c1ccccc1)c1cccs1

Atoms in the order of the SMILES: C15, C6, C17, O2, C14, C30, C20, C12, C29, C8, C13, C11, C28, C9, C26, C4, S10